# Bond strengths (calculated, isolated molecules, 298.15 K, ±0.02 eV)

## C=CN1CCC(C(C)(C)C)C1

| bond | radicals formed | bond dissociation enthalpy (eV) |
| --- | --- | --- |
| C-C | C=CN1C[CH]CC1 + C[C](C)C (tert-butyl radical) | 3.621 |
| C-C | C=CN1CCC([C](C)C)C1 + [CH3] (methyl radical) | 3.772 |
| C-H | C=CN1[CH]C(C(C)(C)C)CC1 + [H] (hydrogen atom) | 3.834 |
| C-H | C=CN1[CH]CC(C(C)(C)C)C1 + [H] (hydrogen atom) | 3.865 |
| C-N | [CH]=C (vinyl radical) + CC(C)(C)C1CC[N]C1 | 4.129 |
| C-H | C=CN1CC[C](C(C)(C)C)C1 + [H] (hydrogen atom) | 4.140 |
| C-H | C=CN1C[CH]C(C(C)(C)C)C1 + [H] (hydrogen atom) | 4.230 |
| C-H | [CH2]C(C)(C)C1CCN(C=C)C1 + [H] (hydrogen atom) | 4.409 |
| C-H | C=[C]N1CCC(C(C)(C)C)C1 + [H] (hydrogen atom) | 4.623 |
| C-H | [CH]=CN1CCC(C(C)(C)C)C1 + [H] (hydrogen atom) | 4.902 |

## C=CN1CCC(C)C1

| bond | radicals formed | bond dissociation enthalpy (eV) |
| --- | --- | --- |
| C-C | C=CN1C[CH]CC1 + [CH3] (methyl radical) | 3.800 |
| C-H | C=CN1[CH]C(C)CC1 + [H] (hydrogen atom) | 3.853 |
| C-H | C=CN1[CH]CC(C)C1 + [H] (hydrogen atom) | 3.867 |
| C-N | [CH]=C (vinyl radical) + CC1CC[N]C1 | 4.113 |
| C-H | C=CN1CC[C](C)C1 + [H] (hydrogen atom) | 4.152 |
| C-H | C=CN1C[CH]C(C)C1 + [H] (hydrogen atom) | 4.249 |
| C-H | [CH2]C1CCN(C=C)C1 + [H] (hydrogen atom) | 4.408 |
| C-H | C=[C]N1CCC(C)C1 + [H] (hydrogen atom) | 4.608 |
| C-H | [CH]=CN1CCC(C)C1 + [H] (hydrogen atom) | 4.902 |

## C=CN1CCC(C=O)C1

| bond | radicals formed | bond dissociation enthalpy (eV) |
| --- | --- | --- |
| C-C | C=CN1C[CH]CC1 + [CH]=O (formyl radical) | 3.507 |
| C-H | C=CN1CC[C](C=O)C1 + [H] (hydrogen atom) | 3.771 |
| C-H | C=CN1[CH]C(C=O)CC1 + [H] (hydrogen atom) | 3.813 |
| C-H | C=CN1CCC([C]=O)C1 + [H] (hydrogen atom) | 3.879 |
| C-H | C=CN1[CH]CC(C=O)C1 + [H] (hydrogen atom) | 3.890 |
| C-N | [CH]=C (vinyl radical) + O=CC1CC[N]C1 | 4.103 |
| C-H | C=CN1C[CH]C(C=O)C1 + [H] (hydrogen atom) | 4.243 |
| C-H | C=[C]N1CCC(C=O)C1 + [H] (hydrogen atom) | 4.633 |
| C-H | [CH]=CN1CCC(C=O)C1 + [H] (hydrogen atom) | 4.909 |

## C=CN1CCC(CC)C1

| bond | radicals formed | bond dissociation enthalpy (eV) |
| --- | --- | --- |
| C-C | C=CN1C[CH]CC1 + [CH2]C (ethyl radical) | 3.760 |
| C-H | C=CN1[CH]C(CC)CC1 + [H] (hydrogen atom) | 3.852 |
| C-H | C=CN1[CH]CC(CC)C1 + [H] (hydrogen atom) | 3.856 |
| C-C | [CH2]C1CCN(C=C)C1 + [CH3] (methyl radical) | 3.889 |
| C-N | [CH]=C (vinyl radical) + CCC1CC[N]C1 | 4.117 |
| C-H | C=CN1CC[C](CC)C1 + [H] (hydrogen atom) | 4.172 |
| C-H | C=CN1C[CH]C(CC)C1 + [H] (hydrogen atom) | 4.247 |
| C-H | C=CN1CCC([CH]C)C1 + [H] (hydrogen atom) | 4.288 |
| C-H | [CH2]CC1CCN(C=C)C1 + [H] (hydrogen atom) | 4.405 |
| C-H | C=[C]N1CCC(CC)C1 + [H] (hydrogen atom) | 4.614 |
| C-H | [CH]=CN1CCC(CC)C1 + [H] (hydrogen atom) | 4.903 |

## C=CN1CCC(CN)C1

| bond | radicals formed | bond dissociation enthalpy (eV) |
| --- | --- | --- |
| C-C | C=CN1C[CH]CC1 + [CH2]N | 3.476 |
| C-N | [CH2]C1CCN(C=C)C1 + [NH2] (amino radical) | 3.718 |
| C-H | C=CN1[CH]CC(CN)C1 + [H] (hydrogen atom) | 3.848 |
| C-H | C=CN1[CH]C(CN)CC1 + [H] (hydrogen atom) | 3.848 |
| C-H | C=CN1CCC([CH]N)C1 + [H] (hydrogen atom) | 3.993 |
| C-N | [CH]=C (vinyl radical) + NCC1CC[N]C1 | 4.122 |
| C-H | C=CN1CC[C](CN)C1 + [H] (hydrogen atom) | 4.188 |
| C-H | C=CN1C[CH]C(CN)C1 + [H] (hydrogen atom) | 4.240 |
| N-H | C=CN1CCC(C[NH])C1 + [H] (hydrogen atom) | 4.310 |
| C-H | C=[C]N1CCC(CN)C1 + [H] (hydrogen atom) | 4.616 |
| C-H | [CH]=CN1CCC(CN)C1 + [H] (hydrogen atom) | 4.903 |

## C=CN1CCC(CO)C1

| bond | radicals formed | bond dissociation enthalpy (eV) |
| --- | --- | --- |
| C-C | C=CN1C[CH]CC1 + [CH2]O | 3.707 |
| C-H | C=CN1[CH]C(CO)CC1 + [H] (hydrogen atom) | 3.857 |
| C-H | C=CN1[CH]CC(CO)C1 + [H] (hydrogen atom) | 3.903 |
| C-H | C=CN1CCC([CH]O)C1 + [H] (hydrogen atom) | 4.083 |
| C-O | [CH2]C1CCN(C=C)C1 + [OH] (hydroxyl radical) | 4.134 |
| C-N | [CH]=C (vinyl radical) + OCC1CC[N]C1 | 4.164 |
| C-H | C=CN1CC[C](CO)C1 + [H] (hydrogen atom) | 4.243 |
| C-H | C=CN1C[CH]C(CO)C1 + [H] (hydrogen atom) | 4.265 |
| O-H | C=CN1CCC(C[O])C1 + [H] (hydrogen atom) | 4.579 |
| C-H | C=[C]N1CCC(CO)C1 + [H] (hydrogen atom) | 4.668 |
| C-H | [CH]=CN1CCC(CO)C1 + [H] (hydrogen atom) | 4.901 |

## C=CN1CCC(Cl)C1

| bond | radicals formed | bond dissociation enthalpy (eV) |
| --- | --- | --- |
| C-Cl | C=CN1C[CH]CC1 + [Cl] (chlorine atom) | 3.592 |
| C-H | C=CN1[CH]C(Cl)CC1 + [H] (hydrogen atom) | 3.714 |
| C-H | C=CN1[CH]CC(Cl)C1 + [H] (hydrogen atom) | 3.902 |
| C-N | [CH]=C (vinyl radical) + ClC1CC[N]C1 | 4.086 |
| C-H | C=CN1CC[C](Cl)C1 + [H] (hydrogen atom) | 4.160 |
| C-H | C=CN1C[CH]C(Cl)C1 + [H] (hydrogen atom) | 4.233 |
| C-H | C=[C]N1CCC(Cl)C1 + [H] (hydrogen atom) | 4.628 |
| C-H | [CH]=CN1CCC(Cl)C1 + [H] (hydrogen atom) | 4.902 |

## C=CN1CCC(N)C1

| bond | radicals formed | bond dissociation enthalpy (eV) |
| --- | --- | --- |
| C-N | C=CN1C[CH]CC1 + [NH2] (amino radical) | 3.671 |
| C-H | C=CN1[CH]C(N)CC1 + [H] (hydrogen atom) | 3.847 |
| C-H | C=CN1[CH]CC(N)C1 + [H] (hydrogen atom) | 3.854 |
| C-H | C=CN1CC[C](N)C1 + [H] (hydrogen atom) | 3.958 |
| C-N | [CH]=C (vinyl radical) + NC1CC[N]C1 | 4.104 |
| C-H | C=CN1C[CH]C(N)C1 + [H] (hydrogen atom) | 4.239 |
| N-H | C=CN1CCC([NH])C1 + [H] (hydrogen atom) | 4.340 |
| C-H | C=[C]N1CCC(N)C1 + [H] (hydrogen atom) | 4.615 |
| C-H | [CH]=CN1CCC(N)C1 + [H] (hydrogen atom) | 4.900 |